# Computed bonds broken and formed (gas phase, 298.15 K, bond dissociation enthalpies in kcal/mol, from a machine-learned potential, ±0.6 kcal/mol)

CC(C)(C)c1cccc(C(=O)NCCl)c1 + OO (hydrogen peroxide) -> ONCCl + CC(C)(C)c1cccc(C(=O)O)c1: ΔH -28.2 kcal/mol
  broken: N-C in CC(C)(C)c1cccc(C(=O)NCCl)c1 95.5, O-O in OO (hydrogen peroxide) 50.1
  formed: N-O in ONCCl 64.2, C-O in CC(C)(C)c1cccc(C(=O)O)c1 109.6